Bond dissociation enthalpies of CC(S)CCc1ccccc1, calculated (isolated molecules, 298.15 K, machine-learned potential, ±2 kJ/mol)

| bond | radicals formed | bond dissociation enthalpy (kJ/mol) |
| --- | --- | --- |
| C-H | CC(S)CCc1[c]cccc1 + [H] | 472.5 |
| C-H | CC(S)CCc1cc[c]cc1 + [H] | 472.3 |
| C-H | CC(S)CCc1c[c]ccc1 + [H] | 470.7 |
| C-C | [CH2]CC(C)S + [c]1ccccc1 | 433.5 |
| C-H | [CH2]C(S)CCc1ccccc1 + [H] | 421.3 |
| C-H | CC(S)[CH]Cc1ccccc1 + [H] | 410.0 |
| C-H | C[C](S)CCc1ccccc1 + [H] | 391.4 |
| C-H | CC(S)C[CH]c1ccccc1 + [H] | 371.3 |
| S-H | CC([S])CCc1ccccc1 + [H] | 366.7 |
| C-C | C[CH]S + [CH2]Cc1ccccc1 | 354.5 |
| C-C | [CH3] + S[CH]CCc1ccccc1 | 352.7 |
| C-C | [CH2]C(C)S + [CH2]c1ccccc1 | 323.5 |
| C-S | C[CH]CCc1ccccc1 + [SH] | 313.6 |